Computed isomers (isolated molecules, 298.15 K)

C6H11FN2O3 (±0.2 kcal/mol)

isomer	enthalpy above the lowest of these (kcal/mol)
NN[C@]1(F)CCOC[C@@H]1C(=O)O	0.0
NN[C@]1(F)CCOC[C@H]1C(=O)O	0.4

C5H12O3 (±0.18 kcal/mol)

isomer	enthalpy above the lowest of these (kcal/mol)
COC[C@H](O)[C@H](C)O	0.0
COC[C@H](O)[C@@H](C)O	0.1

C7H9ClO3 (±0.2 kcal/mol)

isomer	enthalpy above the lowest of these (kcal/mol)
CC(=O)[C@H]1C(=O)OC[C@@H]1CCl	0.0
CC(=O)[C@H]1C(=O)OC[C@H]1CCl	1.9

C18H24F3NO (±0.3 kcal/mol)

isomer	enthalpy above the lowest of these (kcal/mol)
N#C[C@H]1CCCC[C@H]1/C=C/[C@@]12CCCC[C@H]1OC[C@@H]2C(F)(F)F	0.0
N#C[C@H]1CCCC[C@H]1/C=C\[C@]12CCCC[C@@H]1OC[C@H]2C(F)(F)F	1.5
N#C[C@H]1CCCC[C@H]1/C=C/[C@]12CCCC[C@H]1OC[C@H]2C(F)(F)F	1.8
N#C[C@H]1CCCC[C@H]1/C=C\[C@]12CCCC[C@@H]1OC[C@@H]2C(F)(F)F	9.3

C7H11NO2 (±0.2 kcal/mol)

isomer	enthalpy above the lowest of these (kcal/mol)
C=C[C@H]1CO[C@H](C(N)=O)C1	0.0
C=C[C@H]1CO[C@@H](C(N)=O)C1	0.4

C9H17NO3 (±0.6 kcal/mol)

isomer	enthalpy above the lowest of these (kcal/mol)
CC(=O)NCOC(=O)CC(C)(C)C	0.0
CC(=O)NCC(=O)OCC(C)(C)C	2.4
COC(=O)CC(=O)NCC(C)(C)C	4.2
CC(C)(C)CC(=O)OC(=O)CCN	11.5
CO/C(CCC(=O)O)=N/CC(C)C	21.0
CC(C)CC(=O)OC(=O)CN(C)C	23.8
CC(C)(C)CC(=O)O/N=C/CCO	55.1
CC(C)(C)/C=N/OC(=O)CCCO	55.9

C7H8O3S2 (±0.5 kcal/mol)

isomer	enthalpy above the lowest of these (kcal/mol)
CS(=O)(=O)c1cccc(O)c1S	0.0
O=S(=O)(OCS)c1ccccc1	5.8
CC(=O)c1ccc(S(C)(=O)=O)s1	6.3
CC(=O)Oc1ccc([S@](C)=O)s1	18.9

C11H7F3N2O (±0.7 kcal/mol)

isomer	enthalpy above the lowest of these (kcal/mol)
NC(=O)c1ccc2ccc(C(F)(F)F)cc2n1	0.0
NC(=O)c1ccc2ccc(C(F)(F)F)nc2c1	5.7
Oc1ccnc(-c2ccc(C(F)(F)F)cc2)n1	11.7
N#Cc1ccc(/C=N/C(=O)CC(F)(F)F)cc1	34.7
N#Cc1ccc(/N=C/C=C/OC(F)(F)F)cc1	53.0
O=C[C@H]1CCc2c1cnnc2C#CC(F)(F)F	100.6